Computed enthalpies of homolysis (gas phase, 298.15 K, from a machine-learned potential, ±2 kJ/mol):

C=CCCCCBr:

bond	radicals formed	enthalpy of homolysis (kJ/mol)
C-H	[CH]=CCCCCBr + hydrogen atom, [H]	464
C-H	C=[C]CCCCBr + hydrogen atom, [H]	450
C-C	vinyl radical, [CH]=C + [CH2]CCCBr	420
C-H	C=CC[CH]CCBr + hydrogen atom, [H]	416
C-H	C=CCCC[CH]Br + hydrogen atom, [H]	412
C-H	C=CCC[CH]CBr + hydrogen atom, [H]	402
C-C	[CH2]CCC=C + [CH2]Br	377
C-C	[CH2]CC=C + [CH2]CBr	367
C-H	C=C[CH]CCCBr + hydrogen atom, [H]	357
C-C	allyl radical, [CH2]C=C + [CH2]CCBr	314
C-Br	[CH2]CCCC=C + bromine atom, [Br]	300

CC(C)CC(=O)SCOc1ccccc1:

bond	radicals formed	enthalpy of homolysis (kJ/mol)
C-H	CC(C)CC(=O)SCOc1cc[c]cc1 + hydrogen atom, [H]	476
C-H	CC(C)CC(=O)SCOc1c[c]ccc1 + hydrogen atom, [H]	471
C-H	CC(C)CC(=O)SCOc1[c]cccc1 + hydrogen atom, [H]	468
C-H	[CH2]C(C)CC(=O)SCOc1ccccc1 + hydrogen atom, [H]	427
C-O	CC(C)CC(=O)SC[O] + phenyl radical, [c]1ccccc1	423
C-H	C[C](C)CC(=O)SCOc1ccccc1 + hydrogen atom, [H]	405
C-H	CC(C)CC(=O)S[CH]Oc1ccccc1 + hydrogen atom, [H]	401
C-H	CC(C)[CH]C(=O)SCOc1ccccc1 + hydrogen atom, [H]	393
C-C	methyl radical, [CH3] + C[CH]CC(=O)SCOc1ccccc1	376
C-C	isopropyl radical, C[CH]C + [CH2]C(=O)SCOc1ccccc1	350
C-C	[CH2]C(C)C + O=[C]SCOc1ccccc1	348
C-S	CC(C)C[C]=O + [S]COc1ccccc1	313
C-S	CC(C)CC(=O)[S] + [CH2]Oc1ccccc1	309
C-O	[CH2]SC(=O)CC(C)C + phenoxy radical, [O]c1ccccc1	248